# Tautomeric equilibria (computed, isolated molecules, 298.15 K, from a machine-learned potential, ±0.5 kcal/mol)

{"tautomer_a": "O=C(OCO)C(O)[N+](=O)[O-]", "tautomer_b": "O=[N+]([O-])C(O)=C(O)OCO", "delta_h_a_to_b_kcal_per_mol": 15.9, "delta_g_a_to_b_kcal_per_mol": 17.5}
{"tautomer_a": "O=C(OCO)C(O)[N+](=O)[O-]", "tautomer_b": "O=C(OCO)C(O)=[N+]([O-])O", "delta_h_a_to_b_kcal_per_mol": 11.5, "delta_g_a_to_b_kcal_per_mol": 11.8}
{"tautomer_a": "O=C(OCO)C(O)[N+](=O)[O-]", "tautomer_b": "O=C(C(O)OCO)[N+](=O)[O-]", "delta_h_a_to_b_kcal_per_mol": 18.4, "delta_g_a_to_b_kcal_per_mol": 18.1}